## Computed tautomeric equilibria (isolated molecules, 298.15 K, ±0.4 to 1 kcal/mol)

tautomer A: tautomer B, ΔH (A to B) (kcal/mol), ΔG (A to B) (kcal/mol), B at equilibrium (%)
CCNc1cc(B(OC(N)=O)OC(=O)O)nc(C#N)c1C(N)=O: CCN=C1C=C(B(OC(=N)O)OC(=O)O)N=C(C#N)C1C(N)=O, 50.8, 50.5, <1
CCNc1cc(B(OC(N)=O)OC(=O)O)nc(C#N)c1C(N)=O: CCNc1cc(B(OC(=N)O)OC(=O)O)nc(C#N)c1C(=N)O, 35.8, 35.5, <1
CCNc1cc(B(OC(N)=O)OC(=O)O)nc(C#N)c1C(N)=O: CCNc1cc(B(OC(=N)O)OC(=O)O)nc(C#N)c1C(N)=O, 19.4, 19.4, <1
CCNc1cc(B(OC(N)=O)OC(=O)O)nc(C#N)c1C(N)=O: CCN=C1C=C(B(OC(N)=O)OC(=O)O)N=C(C#N)C1C(=N)O, 47.2, 45.7, <1
CCNc1cc2ccc(NC)cc2nc1O: CCNC1C=C2C=CC(=NC)C=C2N=C1O, 36.9, 36.5, <1
CCNc1cc2ccc(NC)cc2nc1O: CCNc1cc2ccc(=NC)cc-2[nH]c1O, 32.0, 31.7, <1
CCNc1cc2ccc(NC)cc2nc1O: CCNC1C=C2C=CC(=NC)C=C2NC1=O, 27.6, 26.8, <1
CCNc1cc2ccc(NC)cc2nc1O: CCNC1C=c2ccc(NC)cc2=NC1=O, 35.3, 34.3, <1
CCNc1nc(Cl)cs1: CCN=c1[nH]c(Cl)cs1, 9.6, 9.1, <1
CCNc1ncco1: CCN=c1[nH]cco1, 11.2, 10.1, <1
CCOB(O)c1nnn(C(F)F)c1C=NO: CCOB(O)C1=NNN(C(F)F)C1=C=NO, 49.9, 49.2, <1
CCOB(O)c1nnn(C(F)F)c1C=NO: CCOB(O)c1nnn(C(F)F)c1CN=O, 16.1, 15.4, <1
CCOB(O)c1nnn(C(F)F)c1C=NO: CCOB(O)C1=NNN(C(F)F)C1=CN=O, 40.7, 40.8, <1
CCOB(OC(C)=NO)c1nsc(Br)n1: CCOB(OC(C)N=O)c1nsc(Br)n1, 19.4, 19.8, <1